# Electron affinities of radicals (computed, isolated molecules, 298.15 K, ±0.5 kcal/mol)

{"radical": "[NH]c1ccc(O)[nH]1", "anion": "[NH-]c1ccc(O)[nH]1", "electron_affinity_kcal_per_mol": 17.6}
{"radical": "Nc1ccc([O])[nH]1", "anion": "Nc1ccc([O-])[nH]1", "electron_affinity_kcal_per_mol": 25.1}
{"radical": "NC1=CC=C(O)[N]1", "anion": "Nc1ccc(O)[n-]1", "electron_affinity_kcal_per_mol": 29.3}
{"radical": "O=C(O)[CH]c1ccc([N+](=O)[O-])[nH]1", "anion": "O=C(O)[CH-]c1ccc([N+](=O)[O-])[nH]1", "electron_affinity_kcal_per_mol": 61.8}
{"radical": "O=C(O)CC1=CC=C([N+](=O)[O-])[N]1", "anion": "O=C(O)Cc1ccc([N+](=O)[O-])[n-]1", "electron_affinity_kcal_per_mol": 91.5}
{"radical": "[O]C(=O)Cc1ccc([N+](=O)[O-])[nH]1", "anion": "O=C([O-])Cc1ccc([N+](=O)[O-])[nH]1", "electron_affinity_kcal_per_mol": 101.9}